## Conformers of N[C@H]1CC[C@@H]2CSCN[C@@]21N(CCO)Cc1ccccc1, computed (gas phase, atoms numbered as in the SMILES, hydrogens last, from a machine-learned potential, ±0.4 kJ/mol)

conformer	shape	ΔE (kJ/mol)
1	H22-N1-C2-C3 54°; N9-C10-N11-C12 137°; C10-N11-C12-C13 86°; N11-C12-C13-O14 -77°; C12-C13-O14-H39 72°; C4 on C5 axial; N11 on C10 axial; C2 on C10 equatorial; hydrogen bond O14-H···N1 1.89 Å	0.00
2	H22-N1-C2-C3 55°; N9-C10-N11-C12 -66°; C10-N11-C12-C13 146°; N11-C12-C13-O14 -60°; C12-C13-O14-H39 32°	1.40
3	H22-N1-C2-C3 57°; N9-C10-N11-C12 -62°; C10-N11-C12-C13 142°; N11-C12-C13-O14 69°; C12-C13-O14-H39 -80°; C4 on C5 axial; N11 on C10 axial; C2 on C10 equatorial	7.02
4	H22-N1-C2-C3 -173°; N9-C10-N11-C12 -63°; C10-N11-C12-C13 150°; N11-C12-C13-O14 79°; C12-C13-O14-H39 -85°; C4 on C5 axial; N11 on C10 axial; C2 on C10 equatorial	15.22
5	H22-N1-C2-C3 -156°; N9-C10-N11-C12 -70°; C10-N11-C12-C13 69°; N11-C12-C13-O14 -75°; C12-C13-O14-H39 61°; hydrogen bond N1-H···O14 2.29 Å; hydrogen bond O14-H···N9 1.86 Å	20.03